Bonds broken and formed (computed, gas phase, 298.15 K, bond dissociation enthalpies in kJ/mol, machine-learned potential, ±2 kJ/mol):

Nc1ncccn1 + hydrogen peroxide, OO -> water, O + ONc1ncccn1
Broken: H-N in Nc1ncccn1 436.1, O-O in hydrogen peroxide, OO 209.5
Formed: H-O in water, O 496.4, N-O in ONc1ncccn1 251.5
ΔH = 645.6 - 747.9 = -102.3 kJ/mol

CSc1cccnc1Cl + chloromethane, CCl -> CSc1cccnc1C + chlorine, ClCl
Broken: C-Cl in CSc1cccnc1Cl 377.9, C-Cl in chloromethane, CCl 349.7
Formed: C-C in CSc1cccnc1C 409.4, Cl-Cl in chlorine, ClCl 242.0
ΔH = 727.6 - 651.4 = 76.2 kJ/mol

CC(=O)NC1CC(=O)N(Br)C1 + methane, C -> CC1CC(=O)N(Br)C1 + acetamide, CC(N)=O
Broken: C-N in CC(=O)NC1CC(=O)N(Br)C1 397.2, C-H in methane, C 438.0
Formed: C-C in CC1CC(=O)N(Br)C1 372.5, N-H in acetamide, CC(N)=O 466.9
ΔH = 835.2 - 839.4 = -4.2 kJ/mol